# Calculated geometry and vibrations (isolated molecules, Å, at the energy minimum)

## C1CC[C@@H]2[C@@H](C1)C[C@@H]1CCC[C@H]12, C12H20

32
C12H20
H -1.045 -2.072 1.282
H -0.576 1.080 -3.837
H 1.550 -0.537 1.424
H 0.228 2.819 1.585
C -0.040 0.743 0.904
H 0.015 2.219 -1.683
C 0.144 0.373 -0.554
C 0.678 1.832 1.681
H -1.593 -0.844 -0.569
C -0.151 -1.678 0.796
H 0.825 -0.823 3.743
H 0.903 -1.905 -1.918
H -1.502 1.338 -1.537
H -1.119 0.825 1.103
C -0.180 -1.757 -1.852
C 0.465 -0.522 1.592
H 1.714 1.906 1.341
C -0.423 1.219 -1.678
H -0.389 -1.397 -3.980
H -0.816 -0.352 3.311
C -0.511 -1.023 -0.566
H -0.109 1.851 3.734
H -0.641 -2.747 -1.874
C -0.671 -0.922 -3.039
H 1.585 1.427 3.638
H 0.938 0.500 -3.171
C 0.238 -0.210 3.061
H 1.221 0.250 -0.733
C -0.144 0.515 -3.009
H -1.764 -0.899 -3.013
H 0.545 -2.508 0.674
C 0.623 1.298 3.146

Frequencies (harmonic, cm-1): 77, 120, 136, 194, 212, 274, 322, 338, 385, 438, 461, 478, 510, 584, 624, 649, 764, 790, 829, 848, 855, 879, 894, 910, 938, 951, 971, 983, 1004, 1024, 1065, 1074, 1076, 1098, 1106, 1109, 1139, 1147, 1175, 1184, 1204, 1223, 1229, 1258, 1266, 1270, 1282, 1292, 1295, 1312, 1316, 1327, 1336, 1342, 1356, 1369, 1374, 1378, 1383, 1400, 1404, 1435, 1489, 1491, 1491, 1495, 1501, 1503, 1506, 1519, 2965, 2971, 2988, 2993, 3014, 3016, 3018, 3021, 3039, 3041, 3042, 3062, 3065, 3067, 3072, 3078, 3087, 3088, 3098, 3114
Zero-point energy: 188.0 kcal/mol
Entropy at 298.15 K (vibrations below 60 cm^-1 counted as 60): 412.4 J/(mol K)
Rotational constants (GHz): 2.054, 0.623, 0.505

## C1CC[C@@H]2[C@@H](C1)C[C@H]1CCC[C@H]12, C12H20

32
C12H20
C 2.456 0.174 -0.478
H 3.049 -0.492 -1.104
C -2.326 -0.323 0.917
C 0.502 1.682 -0.715
C 1.684 2.399 -0.057
H -0.538 -2.189 -1.264
H -0.634 1.860 1.129
H 0.366 -0.474 1.077
C -0.197 -2.062 -0.231
C -2.555 -1.816 0.674
C -1.251 -2.614 0.731
H 3.090 1.901 -1.616
H -3.267 0.225 0.832
H 0.737 -2.619 -0.131
C -1.293 0.199 -0.065
H 3.813 1.843 -0.011
C 0.967 0.195 -0.860
H 1.621 2.286 1.029
C -0.822 1.644 0.073
H -1.552 2.370 -0.285
H 2.563 -0.169 0.555
H -0.854 -2.571 1.750
H 0.833 -0.138 -1.893
C 0.013 -0.584 0.040
C 2.903 1.636 -0.573
H -1.955 -0.169 1.936
H -3.009 -1.946 -0.312
H 1.716 3.466 -0.276
H -3.264 -2.214 1.402
H -1.450 -3.665 0.515
H 0.335 2.111 -1.705
H -1.681 0.054 -1.083

Frequencies (harmonic, cm-1): 42, 111, 175, 210, 235, 291, 321, 364, 418, 440, 456, 474, 548, 580, 591, 628, 792, 809, 844, 859, 874, 881, 901, 920, 928, 950, 959, 964, 1015, 1029, 1048, 1067, 1077, 1082, 1092, 1110, 1131, 1138, 1152, 1184, 1199, 1218, 1231, 1244, 1256, 1280, 1290, 1297, 1309, 1321, 1323, 1328, 1338, 1342, 1350, 1357, 1372, 1375, 1376, 1384, 1406, 1410, 1488, 1491, 1492, 1494, 1494, 1501, 1505, 1512, 2959, 2978, 3010, 3010, 3017, 3020, 3021, 3024, 3028, 3031, 3036, 3050, 3063, 3065, 3072, 3077, 3088, 3092, 3094, 3101
Zero-point energy: 188.0 kcal/mol
Entropy at 298.15 K (vibrations below 60 cm^-1 counted as 60): 410.0 J/(mol K)
Rotational constants (GHz): 1.985, 0.645, 0.525

## CN(C)CC(=O)/C=C(/O)C(=O)O, C7H11NO4

23
C7H11NO4
H 0.821 0.428 1.714
C -3.566 -0.391 0.287
O -2.395 -2.403 0.544
C 0.886 0.807 -0.888
H 3.753 -0.670 -0.078
O -1.321 1.607 -0.669
H 3.561 0.979 -0.701
H 2.465 -0.190 1.865
H 0.986 0.520 -1.939
H -3.346 -2.484 0.758
C -2.235 -1.129 0.203
C 3.111 -0.023 -0.672
O -4.516 -1.051 0.651
C -0.995 -0.699 -0.139
H -2.748 1.235 -0.304
N 1.776 -0.014 -0.097
C -0.580 0.629 -0.543
C 1.818 0.459 1.278
H 1.105 1.881 -0.817
O -3.643 0.871 -0.022
H 3.071 -0.415 -1.687
H -0.204 -1.434 -0.093
H 2.196 1.489 1.348

Frequencies (harmonic, cm-1): 34, 50, 90, 116, 131, 199, 251, 254, 255, 301, 339, 383, 408, 417, 450, 503, 536, 598, 624, 720, 768, 814, 815, 888, 907, 970, 994, 1029, 1072, 1082, 1123, 1151, 1197, 1208, 1262, 1304, 1316, 1326, 1364, 1389, 1447, 1462, 1471, 1483, 1493, 1506, 1507, 1519, 1536, 1639, 1709, 1792, 2901, 2956, 2959, 2973, 3054, 3080, 3083, 3127, 3131, 3198, 3537
Zero-point energy: 116.1 kcal/mol
Entropy at 298.15 K (vibrations below 60 cm^-1 counted as 60): 455.6 J/(mol K)
Rotational constants (GHz): 1.950, 0.468, 0.410

## CN(C)CC(=O)/C=C(\O)C(=O)O, C7H11NO4

23
C7H11NO4
O -1.139 0.273 -3.061
H -1.360 0.065 2.699
H -1.260 -0.866 1.190
H 1.127 1.882 0.777
H -0.962 -1.090 -4.498
O -1.104 1.761 -1.008
H 1.534 -0.427 3.430
C -0.309 0.986 -0.464
H -0.454 -1.464 2.640
C 0.173 -0.206 -1.140
N 0.516 0.125 1.698
C -0.706 -0.566 2.079
H 2.211 0.967 2.582
C -0.272 -0.482 -2.385
O -0.366 -1.837 -4.350
H -1.348 1.040 -2.460
H 0.870 -0.870 -0.658
H -0.525 1.969 1.401
C 0.208 1.306 0.920
C 0.182 -1.704 -3.137
C 1.285 0.478 2.879
H 0.734 1.151 3.552
O 0.965 -2.491 -2.688

Frequencies (harmonic, cm-1): 35, 50, 80, 89, 142, 159, 198, 255, 259, 299, 329, 376, 385, 415, 482, 517, 545, 579, 631, 645, 722, 794, 869, 887, 890, 926, 938, 999, 1072, 1080, 1108, 1123, 1169, 1207, 1208, 1258, 1303, 1316, 1376, 1387, 1406, 1438, 1447, 1464, 1483, 1493, 1505, 1507, 1519, 1655, 1705, 1843, 2952, 2956, 2967, 3055, 3080, 3083, 3127, 3131, 3151, 3254, 3739
Zero-point energy: 115.9 kcal/mol
Entropy at 298.15 K (vibrations below 60 cm^-1 counted as 60): 463.3 J/(mol K)
Rotational constants (GHz): 1.723, 0.470, 0.398

## Cc1cccc(/C=C/[C@@]23N[C@H](C#N)SC[C@@H]2CCC[C@H]3/C=N/O)c1, C19H23N3OS

47
C19H23N3OS
H 3.915 -0.622 -1.911
H -1.135 -4.173 -0.007
N -0.322 -2.704 -0.816
H 2.909 1.129 -0.554
O -1.484 -3.436 -0.512
C 1.292 1.672 -1.883
H -1.446 1.847 -1.067
H 1.934 2.719 -3.653
C 1.139 2.034 -3.360
C 2.914 -0.274 -2.168
C 2.707 1.135 -1.627
H -2.872 -1.313 6.078
H 1.164 2.600 -1.318
H -1.668 -0.087 0.467
H 1.969 -1.302 -0.521
C -1.483 1.583 -3.050
C 1.866 -1.223 -1.605
C -1.587 -0.783 4.438
H -0.646 -0.124 6.251
H 2.857 -0.273 -3.260
H 0.930 1.394 5.110
C -0.746 0.255 0.922
C -0.613 -1.687 -1.523
H -2.479 2.023 -3.022
C -0.662 -0.042 5.172
C -1.595 -0.648 3.052
H -1.642 -1.494 -1.810
H 3.427 1.829 -2.069
H -2.060 -2.680 5.326
H 0.397 -0.672 -3.043
H 2.000 -2.229 -2.001
H -3.415 -1.911 4.508
C -1.535 0.478 -4.020
C -0.697 0.191 2.388
C -2.539 -1.721 5.125
H -2.308 -1.217 2.466
H 1.201 1.164 -4.014
C 0.201 0.690 -1.378
H 0.892 1.620 2.659
C 0.260 0.652 0.134
C 0.462 -0.738 -1.953
N -1.570 -0.375 -4.800
H 1.200 0.939 0.587
S -0.403 2.907 -3.699
C 0.230 0.811 4.529
C 0.214 0.932 3.146
N -1.177 1.120 -1.718

Frequencies (harmonic, cm-1): 18, 29, 30, 46, 50, 72, 84, 98, 123, 138, 154, 178, 184, 206, 212, 215, 221, 251, 286, 302, 330, 352, 358, 391, 393, 399, 403, 442, 445, 480, 482, 505, 516, 523, 533, 571, 585, 627, 651, 705, 716, 733, 738, 770, 778, 785, 799, 839, 864, 882, 886, 902, 913, 922, 926, 943, 953, 962, 974, 993, 1003, 1015, 1017, 1023, 1042, 1062, 1065, 1087, 1095, 1113, 1119, 1138, 1154, 1172, 1188, 1197, 1208, 1214, 1239, 1252, 1267, 1274, 1287, 1293, 1309, 1322, 1327, 1335, 1343, 1350, 1354, 1357, 1375, 1391, 1396, 1404, 1418, 1438, 1454, 1476, 1493, 1497, 1499, 1501, 1504, 1510, 1531, 1634, 1652, 1692, 1699, 2286, 3018, 3030, 3036, 3039, 3041, 3050, 3055, 3072, 3085, 3087, 3102, 3106, 3106, 3128, 3140, 3158, 3161, 3172, 3178, 3184, 3198, 3531, 3843
Zero-point energy: 245.1 kcal/mol
Entropy at 298.15 K (vibrations below 60 cm^-1 counted as 60): 662.6 J/(mol K)
Rotational constants (GHz): 0.362, 0.130, 0.122